# Conformers, calculated (gas phase, atoms numbered as in the SMILES, hydrogens last, ±0.1 kcal/mol)

## CC(=O)OCC(=S)OCC(C)C

conformer  shape                                                                                        relative energy (kcal/mol)
1          C1-C2-O4-C5 173°; C2-O4-C5-C6 -80°; O4-C5-C6-S7 -3°; C5-C6-O8-C9 179°; C6-O8-C9-C10 178°     0.00
2          C1-C2-O4-C5 -177°; C2-O4-C5-C6 77°; O4-C5-C6-S7 177°; C5-C6-O8-C9 -178°; C6-O8-C9-C10 85°    0.00
3          C1-C2-O4-C5 176°; C2-O4-C5-C6 -78°; O4-C5-C6-S7 -175°; C5-C6-O8-C9 178°; C6-O8-C9-C10 -175°  0.07
4          C1-C2-O4-C5 176°; C2-O4-C5-C6 -75°; O4-C5-C6-S7 179°; C5-C6-O8-C9 178°; C6-O8-C9-C10 -179°   0.15
5          C1-C2-O4-C5 -173°; C2-O4-C5-C6 77°; O4-C5-C6-S7 8°; C5-C6-O8-C9 -180°; C6-O8-C9-C10 -85°     0.19

## CC(C)CC(=N)OCC(N)=O

conformer  shape                                                                                                                       relative energy (kcal/mol)
1          C1-C2-C4-C5 180°; C2-C4-C5-N6 118°; C4-C5-O7-C8 -174°; C5-O7-C8-C9 -90°; O7-C8-C9-N10 57°; hydrogen bond N10-H···N6 2.09 Å  0.00
2          C1-C2-C4-C5 -59°; C2-C4-C5-N6 118°; C4-C5-O7-C8 171°; C5-O7-C8-C9 90°; O7-C8-C9-N10 -56°; hydrogen bond N10-H···N6 2.07 Å   0.31
3          C1-C2-C4-C5 -178°; C2-C4-C5-N6 -115°; C4-C5-O7-C8 -179°; C5-O7-C8-C9 -176°; O7-C8-C9-N10 4°                                 0.36
4          C1-C2-C4-C5 -59°; C2-C4-C5-N6 -76°; C4-C5-O7-C8 176°; C5-O7-C8-C9 90°; O7-C8-C9-N10 -58°; hydrogen bond N10-H···N6 2.08 Å   0.66
5          C1-C2-C4-C5 177°; C2-C4-C5-N6 -80°; C4-C5-O7-C8 -177°; C5-O7-C8-C9 174°; O7-C8-C9-N10 -7°                                   0.96

## COBCC(F)F

conformer  shape                                                  relative energy (kcal/mol)
1          C1-O2-B3-C4 -179°; O2-B3-C4-C5 -17°; B3-C4-C5-F6 175°  0.00
2          C1-O2-B3-C4 178°; O2-B3-C4-C5 148°; B3-C4-C5-F6 -62°   0.39
3          C1-O2-B3-C4 178°; O2-B3-C4-C5 153°; B3-C4-C5-F6 62°    0.81
4          C1-O2-B3-C4 180°; O2-B3-C4-C5 5°; B3-C4-C5-F6 58°      1.78

## C#Cc1ccc2cccc(C(=O)O)c2c1

conformer  shape                                        relative energy (kcal/mol)
1          C9-C10-C11-O12 -166°; C10-C11-O13-H22 -178°  0.00
2          C9-C10-C11-O12 -23°; C10-C11-O13-H22 -178°   1.28
3          C9-C10-C11-O12 43°; C10-C11-O13-H22 3°       5.50

## Cc1nc(C(F)(F)S(N)(=O)=O)c[nH]1

conformer  shape                                                                                 relative energy (kcal/mol)
1          N3-C4-C5-F6 65°; C4-C5-S8-N9 67°; C5-S8-N9-H17 -52°; hydrogen bond N9-H···N3 2.19 Å   0.00
2          N3-C4-C5-F6 173°; C4-C5-S8-N9 -67°; C5-S8-N9-H17 52°; hydrogen bond N9-H···N3 2.18 Å  0.02
3          N3-C4-C5-F6 8°; C4-C5-S8-N9 180°; C5-S8-N9-H17 -67°                                   2.95
4          N3-C4-C5-F6 -146°; C4-C5-S8-N9 -180°; C5-S8-N9-H17 111°                               4.07
5          N3-C4-C5-F6 -157°; C4-C5-S8-N9 65°; C5-S8-N9-H17 111°                                 5.66

## NC(=O)[C@@H]1C=CCC[C@H]1F

conformer  shape                                 relative energy (kcal/mol)
1          H11-N1-C2-O3 -171°; N1-C2-C4-C5 156°  0.00
2          H11-N1-C2-O3 -177°; N1-C2-C4-C5 9°    0.51
3          H11-N1-C2-O3 -8°; N1-C2-C4-C5 -72°    1.38
4          H11-N1-C2-O3 164°; N1-C2-C4-C5 55°    2.78